Calculated positions (bohr), a relaxed molecule. Atoms in no particular order

H1: at (7.325, 0.279, -7.828)
C2: at (-3.589, -3.612, 5.920)
C3: at (-4.146, -2.902, 3.459)
H4: at (4.498, 3.794, -6.989)
S5: at (0.949, -0.873, -3.040)
H6: at (-3.149, 4.428, -1.672)
C7: at (-1.694, 3.168, -2.339)
H8: at (5.410, -1.811, -5.791)
C9: at (0.107, -0.974, 5.862)
H10: at (0.591, 5.708, -4.757)
C11: at (-1.581, 0.689, -1.670)
H12: at (1.761, -0.216, 6.786)
H13: at (-5.786, -3.623, 2.480)
C14: at (-0.431, -0.235, 3.392)
H15: at (-1.018, -3.222, 9.042)
H16: at (-4.818, -4.920, 6.890)
C17: at (4.138, 1.963, -6.140)
O18: at (-3.272, -0.585, -0.218)
H19: at (0.782, 1.080, 2.411)
C20: at (1.912, 1.871, -4.540)
C21: at (5.707, 0.038, -6.610)
C22: at (-2.558, -1.222, 2.214)
C23: at (0.316, 3.836, -3.993)
C24: at (-1.456, -2.657, 7.131)

SMILES: C=Cc1ccc(Oc2ccccc2)s1